**Proton affinities (calculated, isolated molecules, 298.15 K, ±0.5 kcal/mol)**

O=Cc1cccc(S)n1:

ion formed,atom,proton affinity (kcal/mol)
O=Cc1cccc(S)[nH+]1,N,216.7
[OH+]=Cc1cccc(S)n1,O,200.8
O=Cc1cccc([SH2+])n1,S,181.2

ON=Cc1conn1:

ion formed,atom,proton affinity (kcal/mol)
O[NH+]=Cc1conn1,N,198.5
ON=Cc1con[nH+]1,N,192.4
ON=Cc1co[nH+]n1,N,183.6

O=CC1CC1C1CCC1:

ion formed,atom,proton affinity (kcal/mol)
[OH+]=CC1CC1C1CCC1,O,203.1

ONCc1nnns1:

ion formed,atom,proton affinity (kcal/mol)
ONCc1[nH+]nns1,N,205.2
ONCc1n[nH+]ns1,N,204.2
O[NH2+]Cc1nnns1,N,202.4
ONCc1nn[nH+]s1,N,197.6

O=CCC(=O)[SiH3]:

ion formed,atom,proton affinity (kcal/mol)
O=CCC(=[OH+])[SiH3],O,198.8

CN1CC2CCCC2C1:

ion formed,atom,proton affinity (kcal/mol)
C[NH+]1CC2CCCC2C1,N,232.2

carboxymethylacetylene (C#CCC(=O)O):

ion formed,atom,proton affinity (kcal/mol)
C#CCC(O)=[OH+],O,191.7

NCNC(=O)NCN:

ion formed,atom,proton affinity (kcal/mol)
NCNC(=[OH+])NCN,O,230.0
NCNC(=O)NC[NH3+],N,229.1

OCC=NCCO:

ion formed,atom,proton affinity (kcal/mol)
OCC=[NH+]CCO,N,226.7

CS(=O)C1C=CCOO1:

ion formed,atom,proton affinity (kcal/mol)
CS(=[OH+])C1C=CCOO1,O,214.2

C=CC=C(C=O)CN:

ion formed,atom,proton affinity (kcal/mol)
C=CC=C(C=O)C[NH3+],N,224.6

O=C1CCC(C2CO2)N1:

ion formed,atom,proton affinity (kcal/mol)
[OH+]=C1CCC(C2CO2)N1,O,213.3
O=C1CCC(C2C[OH+]2)N1,O,192.4